**Bond lengths and angles (computed, gas phase, atoms numbered as in the SMILES, hydrogens last)**

O=C(Cc1ccncc1)O/N=C\c1ccco1:

bond: length (Å)
O1=C2: 1.192
C2-C3: 1.517
C3-C4: 1.503
C4:C5: 1.393
C5:C6: 1.388
C6:N7: 1.337
N7:C8: 1.334
C8:C9: 1.391
C2-O10: 1.366
O10-N11: 1.417
N11=C12: 1.283
C12-C13: 1.441
C13:C14: 1.367
C14:C15: 1.424
C15:C16: 1.358
C16:O17: 1.352
C9:C4: 1.389
O17:C13: 1.371
C3-H18: 1.091
C3-H19: 1.088
C5-H20: 1.082
C6-H21: 1.082
C8-H22: 1.082
C9-H23: 1.082
C12-H24: 1.083
C14-H25: 1.072
C15-H26: 1.075
C16-H27: 1.074

angle: value (degrees)
O1-C2-C3: 125.0
O1-C2-O10: 125.4
C3-C2-O10: 109.6
C2-C3-C4: 114.6
C3-C4-C5: 120.9
C3-C4-C9: 121.7
C5-C4-C9: 117.3
C4-C5-C6: 119.2
C5-C6-N7: 123.8
C6-N7-C8: 116.6
N7-C8-C9: 123.8
C8-C9-C4: 119.2
C2-O10-N11: 112.2
O10-N11-C12: 109.6

N#Cc1ccc(C(=O)Oc2c[nH]nc2/N=N/c2ccnnn2)nc1:

bond: length (Å)
N1#C2: 1.158
C2-C3: 1.433
C3:C4: 1.392
C4:C5: 1.387
C5:C6: 1.394
C6-C7: 1.499
C7=O8: 1.195
C7-O9: 1.357
O9-C10: 1.357
C10:C11: 1.375
C11:N12: 1.361
N12:N13: 1.327
N13:C14: 1.334
C14-N15: 1.392
N15=N16: 1.257
N16-C17: 1.423
C17:C18: 1.385
C18:C19: 1.377
C19:N20: 1.340
N20:N21: 1.319
N21:N22: 1.323
C6:N23: 1.336
N23:C24: 1.326
C24:C3: 1.400
C14:C10: 1.419
N22:C17: 1.333
C4-H25: 1.080
C5-H26: 1.081
C11-H27: 1.072
N12-H28: 1.003
C18-H29: 1.078
C19-H30: 1.080
C24-H31: 1.082

angle: value (degrees)
N1-C2-C3: 179.5
C2-C3-C4: 121.2
C2-C3-C24: 119.7
C4-C3-C24: 119.0
C3-C4-C5: 118.3
C4-C5-C6: 118.1
C5-C6-C7: 120.9
C5-C6-N23: 124.2
C7-C6-N23: 114.9
C6-C7-O8: 126.8
C6-C7-O9: 108.7
O8-C7-O9: 124.5
C7-O9-C10: 120.7
O9-C10-C11: 132.3